**Heats of reaction, computed (isolated molecules, 298.15 K, ±0.019 to 0.04 eV)**

| reaction | reaction enthalpy (eV) |
| --- | --- |
| COC(=O)c1cnc2c(P(C)C)noc2c1 + O[N+](=O)[O-] (nitric acid) = COC(=O)c1cc2onc(P(C)C)c2nc1[N+](=O)[O-] + O (water) | -0.974 |
| COC(=O)c1cnc2c(P(C)C)noc2c1 + ClCl (chlorine) = COC(=O)c1cc2onc(P(C)C)c2nc1Cl + Cl (hydrogen chloride) | -1.056 |
| COC(=O)c1cnc2c(P(C)C)noc2c1 + ClCl (chlorine) = COC(=O)c1cnc2c(P(C)C)noc2c1Cl + Cl (hydrogen chloride) | -0.979 |
| COC(=O)c1cnc2c(P(C)C)noc2c1 + C (methane) = COC=O (methyl formate) + Cc1cnc2c(P(C)C)noc2c1 | 0.359 |
| COC(=O)c1cnc2c(P(C)C)noc2c1 + ClCl (chlorine) = COC(=O)c1cnc2c(P(C)CCl)noc2c1 + Cl (hydrogen chloride) | -1.163 |
| COC(=O)c1cnc2c(P(C)C)noc2c1 + O[N+](=O)[O-] (nitric acid) = COC(=O)c1cnc2c(P(C)C)noc2c1[N+](=O)[O-] + O (water) | -0.760 |
| COC(=O)c1cnc2c(P(C)C)noc2c1 + O (water) = CO (methanol) + CP(C)c1noc2cc(C(=O)O)cnc12 | 0.230 |
| COC(=O)c1cnc2c(P(C)C)noc2c1 + ClCl (chlorine) = CP(C)c1noc2cc(C(=O)OCCl)cnc12 + Cl (hydrogen chloride) | -1.193 |
| CP(C)C1C=CCCC1CF + Cl (hydrogen chloride) = CP(C)C1CC(Cl)CCC1CF | -0.650 |
| CP(C)C1C=CCCC1CF + O (water) = CP(C)C1C(O)CCCC1CF | -0.347 |
| CP(C)C1C=CCCC1CF + ClCl (chlorine) = CP(C)C1C=CCCC1C(F)Cl + Cl (hydrogen chloride) | -1.383 |
| CP(C)C1C=CCCC1CF + Br (hydrogen bromide) = CP(C)C1C(Br)CCCC1CF | -0.612 |
| CP(C)C1C=CCCC1CF + Br (hydrogen bromide) = CP(C)C1CC(Br)CCC1CF | -0.735 |
| CP(C)C1C=CCCC1CF + O (water) = CP(C)C1CC(O)CCC1CF | -0.381 |
| CP(C)C1C=CCCC1CF + Cl (hydrogen chloride) = CP(C)C1C(Cl)CCCC1CF | -0.635 |
| CP(C)C1C=CCCC1CF + BrBr (bromine) = CP(C)C1C(CF)CCC(Br)C1Br | -1.251 |
| C=C(C=Cc1ccc(Cl)cc1)CO + ClCl (chlorine) = C=C(C=Cc1ccc(Cl)c(Cl)c1)CO + Cl (hydrogen chloride) | -1.185 |
| C=C(C=Cc1ccc(Cl)cc1)CO + C (methane) = C=C(C)CO + C=Cc1ccc(Cl)cc1 | 0.360 |
| C=C(C=Cc1ccc(Cl)cc1)CO + Cl (hydrogen chloride) = OCC(C=Cc1ccc(Cl)cc1)CCl | -0.447 |
| C=C(C=Cc1ccc(Cl)cc1)CO + C=CC=C (1,3-butadiene) = C=C(CO)C1CC=CCC1c1ccc(Cl)cc1 | -1.452 |
| C=C(C=Cc1ccc(Cl)cc1)CO + [H][H] (hydrogen) = CC(C=Cc1ccc(Cl)cc1)CO | -1.099 |
| C=C(C=Cc1ccc(Cl)cc1)CO + C=C (ethylene) = OCC1=CC(c2ccc(Cl)cc2)CCC1 | -1.660 |
| C=C(C=Cc1ccc(Cl)cc1)CO + O[N+](=O)[O-] (nitric acid) = C=C(C=Cc1ccc(Cl)c([N+](=O)[O-])c1)CO + O (water) | -1.021 |
| C=C(C=Cc1ccc(Cl)cc1)CO + ClCl (chlorine) = C=C(C=Cc1ccc(Cl)cc1)C(O)Cl + Cl (hydrogen chloride) | -1.359 |
| O=C(O)c1cc(C2CC2)on1 = c1cc(C2CC2)on1 + O=C=O (carbon dioxide) | -0.283 |
| O=C(O)c1cc(C2CC2)on1 + O[N+](=O)[O-] (nitric acid) = O=C(O)c1noc(C2CC2)c1[N+](=O)[O-] + O (water) | -0.704 |
| O=C(O)c1cc(C2CC2)on1 + [H][H] (hydrogen) = CCCc1cc(C(=O)O)no1 | -1.533 |
| O=C(O)c1cc(C2CC2)on1 + [H][H] (hydrogen) = CC(C)c1cc(C(=O)O)no1 | -1.596 |
| O=C(O)c1cc(C2CC2)on1 + ClCl (chlorine) = O=C(O)c1cc(C2(Cl)CC2)on1 + Cl (hydrogen chloride) | -1.069 |
| O=C(O)c1cc(C2CC2)on1 + ClCl (chlorine) = O=C(O)c1cc(C2CC2Cl)on1 + Cl (hydrogen chloride) | -1.150 |
| O=C(O)c1cc(C2CC2)on1 + CN (methylamine) = CNC(=O)c1cc(C2CC2)on1 + O (water) | -0.446 |
| O=C(O)c1cc(C2CC2)on1 + C (methane) = Cc1cc(C2CC2)on1 + O=CO (formic acid) | 0.215 |
| CC(=O)CC1C(=O)NC1C(C)C + ClCl (chlorine) = CC(=O)CC1(Cl)C(=O)NC1C(C)C + Cl (hydrogen chloride) | -1.195 |
| CC(=O)CC1C(=O)NC1C(C)C + O (water) = CC(C)C1NC(=O)C1CC(C)(O)O | -0.387 |
| CC(=O)CC1C(=O)NC1C(C)C + C#N (hydrogen cyanide) = CC(C)C1NC(=O)C1CC(C)(O)C#N | -0.516 |
| CC(=O)CC1C(=O)NC1C(C)C + C (methane) = CC (ethane) + CCC1NC(=O)C1CC(C)=O | 0.177 |
| CC(=O)CC1C(=O)NC1C(C)C + CN (methylamine) = CN=C(C)CC1C(=O)NC1C(C)C + O (water) | 0.048 |
| CC(=O)CC1C(=O)NC1C(C)C + C (methane) = CC(=O)CC1C(=O)NC1C + CCC (propane) | 0.190 |
| CC(=O)CC1C(=O)NC1C(C)C + NO (hydroxylamine) = CC(CC1C(=O)NC1C(C)C)=NO + O (water) | -0.472 |
| CC(=O)CC1C(=O)NC1C(C)C + CO (methanol) = COC(C)(O)CC1C(=O)NC1C(C)C | -0.486 |
| NC(=O)c1cc(F)no1 + ClCl (chlorine) = NC(=O)c1onc(F)c1Cl + Cl (hydrogen chloride) | -0.925 |
| NC(=O)c1cc(F)no1 + O[N+](=O)[O-] (nitric acid) = NC(=O)c1onc(F)c1[N+](=O)[O-] + O (water) | -0.664 |
| NC(=O)c1cc(F)no1 + C (methane) = Cc1cc(F)no1 + NC=O (formamide) | 0.196 |
| NC(=O)c1cc(F)no1 + O (water) = N (ammonia) + O=C(O)c1cc(F)no1 | 0.219 |
| NC(=O)c1nc(N(O)C(F)(F)F)cs1 + O (water) = N (ammonia) + O=C(O)c1nc(N(O)C(F)(F)F)cs1 | 0.233 |
| NC(=O)c1nc(N(O)C(F)(F)F)cs1 + ClCl (chlorine) = NC(=O)c1nc(N(O)C(F)(F)F)c(Cl)s1 + Cl (hydrogen chloride) | -0.995 |
| NC(=O)c1nc(N(O)C(F)(F)F)cs1 + O[N+](=O)[O-] (nitric acid) = NC(=O)c1nc(N(O)C(F)(F)F)c([N+](=O)[O-])s1 + O (water) | -0.923 |
| NC(=O)c1nc(N(O)C(F)(F)F)cs1 + C (methane) = Cc1nc(N(O)C(F)(F)F)cs1 + NC=O (formamide) | 0.394 |
| CC(Br)C(=O)O = C=CC(=O)O (acrylic acid) + Br (hydrogen bromide) | 0.645 |
| CC(Br)C(=O)O + Cl (hydrogen chloride) = CC(Cl)C(=O)O + Br (hydrogen bromide) | 0.108 |
| CC(Br)C(=O)O = CCBr (bromoethane) + O=C=O (carbon dioxide) | -0.392 |
| CC(Br)C(=O)O + ClCl (chlorine) = CC(Cl)(Br)C(=O)O + Cl (hydrogen chloride) | -1.041 |
| CC(Br)C(=O)O + ClCl (chlorine) = O=C(O)C(Br)CCl + Cl (hydrogen chloride) | -1.160 |
| CC(Br)C(=O)O + C (methane) = CC (ethane) + O=C(O)CBr | 0.279 |
| CC(Br)C(=O)O + C (methane) = CC(=O)O (acetic acid) + CCBr (bromoethane) | 0.002 |
| CC(Br)C(=O)O + CO (methanol) = COC(=O)C(C)Br + O (water) | -0.237 |
| CN(C)C#Cc1cc(N)sn1 + ClCl (chlorine) = CN(C#Cc1cc(N)sn1)CCl + Cl (hydrogen chloride) | -1.390 |
| CN(C)C#Cc1cc(N)sn1 + ClCl (chlorine) = CN(C)C#Cc1nsc(N)c1Cl + Cl (hydrogen chloride) | -1.284 |
| CN(C)C#Cc1cc(N)sn1 + O[N+](=O)[O-] (nitric acid) = CN(C)C#Cc1nsc(N)c1[N+](=O)[O-] + O (water) | -1.431 |
| CN(C)C#Cc1cc(N)sn1 + [H][H] (hydrogen) = CN(C)C=Cc1cc(N)sn1 | -2.164 |
| CC(=O)c1coc(C(F)(F)F)n1 + CO (methanol) = COC(C)(O)c1coc(C(F)(F)F)n1 | -0.345 |
| CC(=O)c1coc(C(F)(F)F)n1 + O[N+](=O)[O-] (nitric acid) = CC(=O)c1nc(C(F)(F)F)oc1[N+](=O)[O-] + O (water) | -0.594 |
| CC(=O)c1coc(C(F)(F)F)n1 + C#N (hydrogen cyanide) = CC(O)(C#N)c1coc(C(F)(F)F)n1 | -0.292 |
| CC(=O)c1coc(C(F)(F)F)n1 + C (methane) = CC=O (acetaldehyde) + Cc1coc(C(F)(F)F)n1 | 0.342 |
| CC(=O)c1coc(C(F)(F)F)n1 + O (water) = CC(O)(O)c1coc(C(F)(F)F)n1 | -0.130 |
| CC(=O)c1coc(C(F)(F)F)n1 + ClCl (chlorine) = CC(=O)c1nc(C(F)(F)F)oc1Cl + Cl (hydrogen chloride) | -1.035 |
| CC(=O)c1coc(C(F)(F)F)n1 + NO (hydroxylamine) = CC(=NO)c1coc(C(F)(F)F)n1 + O (water) | -0.542 |
| CC(=O)c1coc(C(F)(F)F)n1 + C (methane) = CC(=O)c1coc(C)n1 + FC(F)F (fluoroform) | -0.247 |
| O=C(O)CCOC(=O)O + ClCl (chlorine) = O=C(O)CC(Cl)OC(=O)O + Cl (hydrogen chloride) | -1.232 |
| O=C(O)CCOC(=O)O + ClCl (chlorine) = O=C(O)OCC(Cl)C(=O)O + Cl (hydrogen chloride) | -1.046 |
| O=C(O)CCOC(=O)O + CO (methanol) = COC(=O)OCCC(=O)O + O (water) | -0.208 |
| O=C(O)CCOC(=O)O + CO (methanol) = COC(=O)CCOC(=O)O + O (water) | -0.221 |
| O=C(O)CCOC(=O)O + C (methane) = CC(=O)O (acetic acid) + CCOC(=O)O | 0.044 |
| O=C(O)CCOC(=O)O + C (methane) = CCCOC(=O)O + O=CO (formic acid) | 0.369 |
| O=C(O)CCOC(=O)O + CN (methylamine) = CNC(=O)CCOC(=O)O + O (water) | -0.297 |
| O=C(O)CCOC(=O)O + O (water) = O=C(O)CCO + O=C(O)O | 0.065 |
| CCc1cnc(C#N)cn1 + O[N+](=O)[O-] (nitric acid) = CCc1cnc(C#N)c([N+](=O)[O-])n1 + O (water) | -0.911 |
| CCc1cnc(C#N)cn1 + ClCl (chlorine) = CCc1ncc(C#N)nc1Cl + Cl (hydrogen chloride) | -1.265 |
| CCc1cnc(C#N)cn1 + O (water) = CCc1cnc(C(N)=O)cn1 | -1.058 |
| CCc1cnc(C#N)cn1 + ClCl (chlorine) = CCc1cnc(C#N)c(Cl)n1 + Cl (hydrogen chloride) | -1.232 |
| CCc1cnc(C#N)cn1 + ClCl (chlorine) = CC(Cl)c1cnc(C#N)cn1 + Cl (hydrogen chloride) | -1.221 |
| CCc1cnc(C#N)cn1 + ClCl (chlorine) = N#Cc1cnc(CCCl)cn1 + Cl (hydrogen chloride) | -1.227 |